Bond lengths and angles of OCCC=C=CCCO, calculated (isolated molecules, atoms numbered as in the SMILES, hydrogens last)

bond    length (Å)
O1-C2   1.411
C2-C3   1.518
C3-C4   1.507
C4=C5   1.309
C5=C6   1.309
C6-C7   1.507
C7-C8   1.509
C8-O9   1.425
O1-H10  0.966
C2-H11  1.095
C2-H12  1.089
C3-H13  1.092
C3-H14  1.094
C4-H15  1.086
C6-H16  1.085
C7-H17  1.092
C7-H18  1.093
C8-H19  1.093
C8-H20  1.092
O9-H21  0.959

angle     value (degrees)
O1-C2-C3  113.0
C2-C3-C4  114.8
C3-C4-C5  125.5
C4-C5-C6  179.2
C5-C6-C7  125.6
C6-C7-C8  114.7
C7-C8-O9  107.9